Reaction enthalpies from bond strengths (computed, gas phase, 298.15 K, bond dissociation enthalpies in kJ/mol, from a machine-learned potential, ±1.8 kJ/mol)

OC(CF)CCl + F (hydrogen fluoride) -> FF (fluorine) + CC(O)CCl: ΔH 450 kJ/mol
  broken: F-C in OC(CF)CCl 470, F-H in F (hydrogen fluoride) 570
  formed: F-F in FF (fluorine) 160, C-H in CC(O)CCl 430